Fish of single atoms of C and F, C10F4, computed

Start (Å):
C (3.72, -0.07, -0.05); C (2.70, 0.63, -0.09); C (1.42, 1.22, -0.05); C (0.20, 1.80, -0.01); C (-0.75, 1.03, 0.03); C (-1.72, 0.26, -0.00); F (-3.67, -1.22, 0.05); C (-3.57, -0.06, -0.06); C (-3.67, 1.32, -0.01); F (-2.74, 0.52, -0.08); F (-0.86, -1.05, 0.00); C (0.23, -1.74, 0.03); C (1.31, -1.22, 0.02); F (2.54, -0.61, -0.07)

Relaxed: C6 and 2 C2F2
Energy released: 4218 kJ/mol, ±2%